# Conformers, computed (isolated molecules, atoms numbered as in the SMILES, hydrogens last, machine-learned potential, ±0.1 kcal/mol)

## CN(C)c1cccc(NO)c1

| conformer | shape | energy above the lowest (kcal/mol) |
| --- | --- | --- |
| 1 | C1-N2-C4-C5 164°; C7-C8-N9-O10 158°; C8-N9-O10-H22 122° | 0.00 |
| 2 | C1-N2-C4-C5 20°; C7-C8-N9-O10 -27°; C8-N9-O10-H22 121° | 0.33 |
| 3 | C1-N2-C4-C5 -163°; C7-C8-N9-O10 -26°; C8-N9-O10-H22 121° | 0.36 |

## CS(=O)(=O)[C@@H]1CC[C@H](S)C1

| conformer | shape | energy above the lowest (kcal/mol) |
| --- | --- | --- |
| 1 | C1-S2-C5-C6 -62°; C7-C8-S9-H20 -79° | 0.00 |
| 2 | C1-S2-C5-C6 -68°; C7-C8-S9-H20 -60° | 0.56 |
| 3 | C1-S2-C5-C6 178°; C7-C8-S9-H20 178° | 0.82 |
| 4 | C1-S2-C5-C6 -171°; C7-C8-S9-H20 -60° | 0.86 |
| 5 | C1-S2-C5-C6 -67°; C7-C8-S9-H20 -178° | 1.11 |

## CC(=O)Nc1cccc(S(=O)(=O)NCC#N)c1

| conformer | shape | energy above the lowest (kcal/mol) |
| --- | --- | --- |
| 1 | C1-C2-N4-C5 176°; C2-N4-C5-C6 -159°; C8-C9-S10-O11 -22°; C9-S10-N13-C14 62°; S10-N13-C14-C15 -89° | 0.00 |
| 2 | C1-C2-N4-C5 -179°; C2-N4-C5-C6 -10°; C8-C9-S10-O11 18°; C9-S10-N13-C14 -105°; S10-N13-C14-C15 77° | 0.87 |
| 3 | C1-C2-N4-C5 -175°; C2-N4-C5-C6 5°; C8-C9-S10-O11 -19°; C9-S10-N13-C14 104°; S10-N13-C14-C15 -77° | 0.92 |
| 4 | C1-C2-N4-C5 179°; C2-N4-C5-C6 3°; C8-C9-S10-O11 23°; C9-S10-N13-C14 64°; S10-N13-C14-C15 173° | 1.75 |
| 5 | C1-C2-N4-C5 177°; C2-N4-C5-C6 1°; C8-C9-S10-O11 -141°; C9-S10-N13-C14 -84°; S10-N13-C14-C15 173° | 2.17 |

## COC(O)(Cc1cccs1)OC

| conformer | shape | energy above the lowest (kcal/mol) |
| --- | --- | --- |
| 1 | C1-O2-C3-O4 -56°; O2-C3-O4-H16 123°; O2-C3-C5-C6 -172°; C3-C5-C6-C7 122°; O2-C3-O11-C12 60° | 0.00 |
| 2 | C1-O2-C3-O4 -58°; O2-C3-O4-H16 -76°; O2-C3-C5-C6 71°; C3-C5-C6-C7 102°; O2-C3-O11-C12 -168° | 0.62 |
| 3 | C1-O2-C3-O4 -173°; O2-C3-O4-H16 40°; O2-C3-C5-C6 48°; C3-C5-C6-C7 70°; O2-C3-O11-C12 -176° | 2.56 |
| 4 | C1-O2-C3-O4 66°; O2-C3-O4-H16 57°; O2-C3-C5-C6 -62°; C3-C5-C6-C7 17°; O2-C3-O11-C12 174° | 2.56 |

## C#CCN(CC)c1cnc(/N=C/c2ccc([Si](C)(C)C)nc2)s1

| conformer | shape | energy above the lowest (kcal/mol) |
| --- | --- | --- |
| 1 | C2-C3-N4-C5 80°; C3-N4-C5-C6 -79°; C3-N4-C7-C8 -5°; N9-C10-N11-C12 -4°; N11-C12-C13-C14 0° | 0.00 |
| 2 | C2-C3-N4-C5 79°; C3-N4-C5-C6 -80°; C3-N4-C7-C8 -4°; N9-C10-N11-C12 -9°; N11-C12-C13-C14 -2° | 0.05 |
| 3 | C2-C3-N4-C5 52°; C3-N4-C5-C6 66°; C3-N4-C7-C8 -154°; N9-C10-N11-C12 0°; N11-C12-C13-C14 1° | 0.99 |
| 4 | C2-C3-N4-C5 66°; C3-N4-C5-C6 148°; C3-N4-C7-C8 135°; N9-C10-N11-C12 12°; N11-C12-C13-C14 -179° | 1.04 |
| 5 | C2-C3-N4-C5 -48°; C3-N4-C5-C6 118°; C3-N4-C7-C8 -6°; N9-C10-N11-C12 -4°; N11-C12-C13-C14 1° | 2.67 |

## O=C(CCCO)OC(=O)CC(F)F

| conformer | shape | energy above the lowest (kcal/mol) |
| --- | --- | --- |
| 1 | O1-C2-C3-C4 30°; C2-C3-C4-C5 65°; C3-C4-C5-O6 57°; C4-C5-O6-H20 -88°; O1-C2-O7-C8 -111°; hydrogen bond O6-H···O9 2.06 Å | 0.00 |
| 2 | O1-C2-C3-C4 29°; C2-C3-C4-C5 78°; C3-C4-C5-O6 -50°; C4-C5-O6-H20 -59°; O1-C2-O7-C8 146° | 2.03 |
| 3 | O1-C2-C3-C4 134°; C2-C3-C4-C5 -68°; C3-C4-C5-O6 62°; C4-C5-O6-H20 -167°; O1-C2-O7-C8 135° | 2.24 |
| 4 | O1-C2-C3-C4 14°; C2-C3-C4-C5 -173°; C3-C4-C5-O6 61°; C4-C5-O6-H20 71°; O1-C2-O7-C8 11° | 2.30 |
| 5 | O1-C2-C3-C4 -16°; C2-C3-C4-C5 179°; C3-C4-C5-O6 61°; C4-C5-O6-H20 180°; O1-C2-O7-C8 -139° | 2.39 |